Geometry (calculated, gas phase, Å, at the energy minimum)

40
C13H22N2O3
H 2.0534 0.6032 1.9813
C -1.9032 -0.5795 1.9868
C 1.6410 0.5489 0.9654
H 0.3213 1.8771 -1.9277
C -0.1445 1.5841 -2.8714
H -0.1915 0.3180 2.8765
H 1.8943 1.4438 -3.6011
H -2.3918 -0.6533 1.0112
C -1.5568 -1.9765 2.4950
H -2.4512 -2.6005 2.5195
H -0.7970 2.3749 -3.2306
O 1.3178 1.8491 0.5042
C 0.4142 -0.3655 0.9778
C -0.9161 1.7227 1.4559
H -1.5762 2.2069 2.1791
O -0.9884 0.4348 -2.6433
H -1.4264 1.7608 0.4896
H -1.1968 -1.8975 3.5256
C 0.7653 -0.4187 -3.8269
H 1.2077 -1.6158 2.5155
H -0.9586 0.0724 -0.5988
H 0.8356 2.5794 2.3686
O 1.6581 -1.4297 -1.4067
H 0.2456 3.4904 0.9677
C 0.7624 -1.7507 1.5250
C 0.5766 -0.8690 -1.4427
H 2.3979 0.1546 0.2923
C 0.8982 1.1161 -3.8876
H 0.2710 -0.8060 -4.7133
H -2.6159 -0.0945 2.6575
C -0.6503 0.2819 1.8806
H 1.5097 -2.2136 0.8828
C -0.4776 -2.6318 1.6373
H 0.6840 1.4870 -4.8867
N -0.0996 -0.6739 -2.6785
N -0.1384 -0.4624 -0.3707
H -0.2008 -3.5993 2.0575
H 1.7054 -0.9362 -3.6708
C 0.3936 2.4890 1.3674
H -0.8721 -2.8206 0.6368

Structure: O=C(N[C@]12CCCC[C@@H]1CCOC2)N1CCCO1

19
C7H7F2NOS
C -1.6521 -1.5589 -0.4751
S -0.4814 3.0255 0.0293
H -2.2414 -1.0164 0.2667
H 2.1837 -1.5056 -0.4957
F 2.6009 0.0680 0.6599
H -0.0326 3.2685 -2.3830
C -0.0307 2.5357 -1.5910
C -0.2547 1.4074 0.5096
H -1.6784 -1.0141 -1.4199
O -0.3184 -1.7569 -0.0397
H -2.0756 -2.5486 -0.6108
C 1.8203 -1.0106 0.4029
C 0.3693 -0.5863 0.2737
H 0.6103 0.4086 2.2942
C -0.1334 0.2759 1.5123
F 1.9559 -1.8580 1.4505
N 0.2818 1.2801 -1.7679
C 0.1427 0.6734 -0.5520
H -1.0661 -0.0878 1.9359

Structure: CO[C@]1(C(F)F)Cc2scnc21

36
C10H20F2N2OS
H -0.1678 2.0155 -0.1733
N -0.6331 -1.6813 -1.9113
H -1.3259 0.1838 -1.3307
C -1.5613 -1.6097 0.8141
H -1.8227 -3.3617 -2.1362
H -2.4744 -1.0187 0.7183
H 1.7363 -0.4385 0.7084
H -0.8595 -3.5438 0.1341
C -0.4288 -0.6528 0.4044
C 1.2558 1.8165 2.8076
H -0.3989 1.4235 -3.4254
H -0.8038 2.4799 1.4259
H -2.6062 -3.4010 0.2770
H 0.7342 0.9416 3.1853
C -0.4603 -0.4608 -1.1383
S 1.0229 0.3782 -1.7851
F 0.8951 -1.4161 2.2163
H 0.7937 2.7183 3.2366
C -0.1624 1.7685 0.8871
H 1.2501 1.1274 -4.0091
C -1.7770 -2.4839 -1.4926
H 1.8595 2.9537 -0.2729
H -2.6823 -1.8978 -1.6756
O -0.7775 0.5238 1.1357
C 0.4187 0.7053 -3.4504
H 1.3733 3.9383 1.1300
H 0.0915 -0.2212 -3.9110
H 0.2159 -2.2283 -1.8300
C -1.7014 -2.8705 -0.0250
F 1.2512 -2.3298 0.2665
C 1.8608 3.0032 0.8147
N 1.2026 1.8258 1.3532
C 0.9370 -1.1514 0.8856
H -1.4408 -1.8357 1.8721
H 2.2938 1.7712 3.1323
H 2.8919 3.0285 1.1617

Structure: CS[C@H]1NCCC[C@@]1(OCN(C)C)C(F)F

28
C8H10N6O2S2
H -3.0392 0.5927 0.6729
H -3.2888 -1.9310 0.2934
H 3.3200 0.1966 -1.4831
N 4.4564 2.9063 0.8044
O 0.2153 1.4268 -1.7591
H -1.9447 1.5305 -0.3593
H -1.4168 -0.5166 -1.6571
N 2.6029 0.8866 -1.3082
C -2.5986 0.6623 -0.3229
C -2.7594 -1.8304 -0.6543
H -3.4038 0.8062 -1.0421
N 1.4801 -1.0742 2.0786
H -2.2137 -2.7534 -0.8449
C -1.8308 -0.6189 -0.6549
C 0.6361 -0.3964 0.0513
C -0.8543 -1.3356 1.5735
N 1.6633 -0.5407 0.8749
C 2.9440 1.8295 -0.3539
H 0.1576 -1.8729 3.4039
H -3.5099 -1.7102 -1.4337
S 2.9909 3.5043 1.2699
O 1.2078 -0.7339 -2.4691
H -1.8216 -1.6800 1.9095
C -0.6863 -0.7884 0.3143
S 1.0774 0.3235 -1.5247
N 4.2803 1.9929 -0.0927
C 0.2495 -1.4503 2.4133
N 2.0862 2.5746 0.3000

Structure: CC(C)c1ccnnc1S(=O)(=O)Nc1nnsn1

14
C4H6BrNO2
C -0.8009 -1.0375 -1.1398
C -0.7915 0.4286 -0.8025
H -0.7834 0.9751 -1.7477
H 0.4777 1.8820 0.1460
H 1.2012 -0.1849 3.1508
H -1.7151 0.6827 -0.2869
O 0.1663 -1.7504 -1.1733
N 0.3169 0.1840 1.3397
C 1.2449 0.2608 2.1675
C 0.4190 0.7988 0.0265
Br 2.9225 1.1758 1.8929
H 1.3342 0.4649 -0.4639
H -1.9518 -2.4069 -1.6688
O -2.0400 -1.4729 -1.4405

Structure: O=C(O)CC/N=C\Br

49
C16H26N2O2S2Si
H -2.6922 2.5759 1.0400
H -3.8024 0.7661 0.7917
H -0.5970 3.6203 -4.4313
H -3.7838 -1.3919 2.5430
H 0.8662 4.4911 -4.9387
C -1.7228 1.7222 -0.6764
O -0.4933 1.0273 -2.5622
C -1.2640 -1.5777 1.1703
H 0.1346 -1.0558 2.6679
Si 2.3977 -1.7954 0.1211
C 0.4057 -3.0310 1.8850
H 0.1597 5.0594 -0.5676
H 2.6648 -0.8627 2.4117
H -1.8970 -0.1757 -1.2445
S 1.1999 3.5006 -2.8157
C 2.7069 -0.4673 1.3953
S -1.7662 -2.1252 3.6606
H -3.0770 -0.0730 3.4846
H 3.3668 -0.5698 -1.8030
C -2.1297 -0.3963 1.5332
C -0.3691 4.1157 -0.6106
O -0.2767 -1.4326 0.1760
H -0.1319 -3.9790 1.8747
H 1.9633 0.3261 1.3076
N -1.2986 3.8940 0.3091
C -0.4819 -1.9193 2.4114
H 3.6921 -0.0191 1.2575
H 0.4584 -3.3254 -0.2783
C -3.0955 0.0191 0.4291
H 3.4616 -3.9702 -0.4307
C 0.6777 -2.5191 0.4294
H -3.6862 -0.8470 0.1248
C -0.0506 3.1919 -1.6095
H -0.2206 5.2166 -3.7345
H 0.2597 1.3378 -3.0905
C -0.7338 1.9822 -1.6387
H 2.2685 -1.8377 -2.3526
H 3.6442 -3.6059 1.2858
H -1.4768 0.4446 1.7810
C 0.1984 4.2854 -4.1052
C 2.4191 -1.0681 -1.5940
N -2.4290 0.5302 -0.7551
H 1.3206 -3.1606 2.4618
C 3.6534 -3.1700 0.2856
H -1.9183 -2.4309 0.9244
C -2.8522 -0.8888 2.8023
H 4.6609 -2.7948 0.0996
H 1.6150 -0.3380 -1.6933
C -1.9484 2.7214 0.2681

Structure: CSc1cncc(NC[C@H]2CS[C@H]3C[C@H]([Si](C)(C)C)O[C@H]23)c1O